Geometry and vibrations, calculated (isolated molecules, Å, at the energy minimum):

**C=CCN/C=C\[SiH3], C5H11NSi**

Harmonic vibrations (cm^-1): 45, 76, 94, 136, 182, 286, 300, 361, 504, 554, 609, 619, 678, 693, 740, 782, 905, 942, 957, 960, 964, 978, 990, 1020, 1053, 1099, 1193, 1250, 1318, 1340, 1387, 1405, 1453, 1483, 1488, 1666, 1696, 2204, 2234, 2249, 3034, 3072, 3141, 3146, 3158, 3174, 3246, 3578
Zero-point energy: 385.4 kJ/mol
Entropy at 298.15 K (vibrations below 60 cm^-1 counted as 60): 395.2 J/(mol K)
Rotational constants (GHz): 4.109, 1.053, 0.960

18
C=CCN/C=C\[SiH3]
C 0.115 -0.953 -0.779
C 1.528 1.829 -0.092
N -0.297 0.349 -0.933
H 0.151 2.232 -1.665
H -2.204 -0.297 1.280
H -1.040 0.643 -0.317
H 1.032 -1.168 -1.318
H 2.108 1.714 1.924
H 0.788 0.534 1.399
C 0.675 1.372 -1.244
H 1.317 0.992 -2.043
H -3.273 -2.116 0.175
H -0.056 -2.909 -0.156
Si -2.047 -1.724 0.901
H -1.980 -2.525 2.139
H 2.230 2.624 -0.318
C 1.468 1.334 1.142
C -0.515 -1.931 -0.094

**C=CCN/C=C\[Si](C)(C)C, C8H17NSi**

Harmonic vibrations (cm^-1): 34, 51, 81, 96, 138, 152, 161, 169, 176, 183, 215, 221, 245, 286, 323, 405, 519, 560, 602, 607, 669, 674, 693, 699, 712, 721, 770, 787, 858, 861, 877, 903, 941, 959, 984, 1020, 1053, 1094, 1193, 1248, 1287, 1288, 1295, 1318, 1334, 1387, 1405, 1452, 1456, 1459, 1460, 1466, 1470, 1476, 1483, 1491, 1660, 1695, 3021, 3024, 3027, 3032, 3069, 3098, 3104, 3106, 3110, 3111, 3112, 3134, 3143, 3156, 3157, 3244, 3590
Zero-point energy: 610.5 kJ/mol
Entropy at 298.15 K (vibrations below 60 cm^-1 counted as 60): 495.9 J/(mol K)
Rotational constants (GHz): 1.955, 0.577, 0.542

27
C=CCN/C=C\[Si](C)(C)C
H -2.370 -2.891 1.450
N 0.723 1.470 0.645
H -2.332 1.225 0.328
H 3.695 2.614 -0.700
H -2.871 -2.980 -0.239
H -1.265 -3.534 0.235
H -3.041 0.123 1.499
H 2.030 0.069 -1.093
C -2.691 0.204 0.470
Si -1.351 -1.059 0.130
C 0.873 0.292 1.348
H 0.355 -1.599 1.951
H -1.706 -1.067 -2.323
H -3.546 0.056 -0.191
C 1.858 2.349 0.481
H 2.343 2.450 1.455
H 3.592 0.547 -1.959
C 2.875 1.921 -0.541
H -0.425 0.067 -1.919
C 2.825 0.787 -1.237
H 0.113 1.421 -0.156
H -0.093 -1.660 -1.925
H 1.693 0.336 2.058
H 1.491 3.346 0.226
C -0.844 -0.910 -1.672
C 0.096 -0.806 1.258
C -2.027 -2.775 0.421

**C=CCN/C=C/c1ccc(C(F)(F)F)cc1, C12H12F3N**

Harmonic vibrations (cm^-1): 8, 29, 42, 50, 80, 109, 132, 154, 198, 255, 258, 327, 348, 387, 409, 423, 425, 462, 485, 519, 574, 585, 603, 646, 654, 698, 749, 782, 809, 847, 861, 885, 938, 954, 963, 974, 987, 997, 1022, 1033, 1055, 1092, 1130, 1170, 1171, 1198, 1205, 1210, 1254, 1276, 1316, 1319, 1337, 1344, 1360, 1365, 1380, 1448, 1464, 1515, 1519, 1559, 1618, 1663, 1698, 1701, 2988, 3048, 3146, 3164, 3175, 3179, 3182, 3190, 3206, 3211, 3241, 3611
Zero-point energy: 570.4 kJ/mol
Entropy at 298.15 K (vibrations below 60 cm^-1 counted as 60): 522.2 J/(mol K)
Rotational constants (GHz): 2.235, 0.148, 0.143

28
C=CCN/C=C/c1ccc(C(F)(F)F)cc1
C -2.452 -0.557 4.139
H -2.922 1.415 4.703
H -1.402 0.869 2.944
C 2.467 1.005 -2.017
H -3.048 -0.725 1.674
C -0.096 -0.097 0.492
H -3.715 0.078 5.702
F 3.981 -0.393 -4.387
C -1.346 -0.589 0.599
H -0.551 -0.657 3.183
H 0.408 0.284 1.370
H 2.031 1.426 0.033
C 1.745 0.858 -0.842
C 0.640 0.000 -0.766
H -1.884 -0.911 -0.283
H 3.310 1.679 -2.056
C -1.536 -0.217 3.008
C 0.299 -0.728 -1.914
F 3.364 1.657 -4.580
C 1.012 -0.582 -3.093
H -0.519 -1.433 -1.882
C 2.096 0.288 -3.149
H 0.733 -1.150 -3.969
C -3.064 0.359 4.887
N -2.047 -0.768 1.768
C 2.905 0.412 -4.402
H -2.608 -1.612 4.331
F 2.200 0.088 -5.492

**C=CCN/C=C\c1ccccc1, C11H13N**

Harmonic vibrations (cm^-1): 28, 48, 98, 114, 154, 202, 257, 300, 334, 410, 428, 503, 544, 561, 606, 626, 676, 712, 726, 742, 779, 824, 866, 908, 937, 942, 955, 965, 992, 1005, 1016, 1020, 1049, 1050, 1098, 1120, 1172, 1188, 1202, 1229, 1248, 1317, 1321, 1344, 1358, 1388, 1431, 1454, 1471, 1486, 1506, 1538, 1620, 1650, 1691, 1702, 3034, 3070, 3143, 3154, 3168, 3172, 3177, 3188, 3191, 3194, 3206, 3242, 3561
Zero-point energy: 558.7 kJ/mol
Entropy at 298.15 K (vibrations below 60 cm^-1 counted as 60): 437.5 J/(mol K)
Rotational constants (GHz): 1.912, 0.473, 0.471

25
C=CCN/C=C\c1ccccc1
H 2.243 -2.933 -0.742
H -1.842 -1.033 -0.082
C -2.855 0.648 0.772
H -3.726 2.499 1.428
C -2.971 2.032 0.812
H 0.106 -1.343 0.497
H 1.528 -1.193 -2.054
H -3.530 0.031 1.349
H 0.314 0.762 -2.525
C 2.769 -0.369 1.136
C -0.998 0.817 -0.785
C 0.760 -0.885 -1.356
C -2.115 2.811 0.039
C -1.145 2.211 -0.751
H -2.203 3.889 0.053
C 0.049 0.227 -1.624
N 0.629 -1.735 -0.272
C -1.882 0.046 -0.020
H -0.482 2.822 -1.349
H 3.560 0.139 1.668
H 1.916 0.221 0.829
H 3.732 -2.226 1.180
C 2.855 -1.670 0.865
C 1.804 -2.471 0.146
H 1.486 -3.296 0.786

**C=CCN/C=C\c1ccco1, C9H11NO**

Harmonic vibrations (cm^-1): 33, 50, 94, 119, 164, 213, 282, 308, 345, 469, 552, 576, 602, 634, 650, 690, 726, 739, 781, 802, 873, 899, 906, 933, 943, 951, 961, 1019, 1030, 1052, 1094, 1111, 1177, 1194, 1237, 1253, 1290, 1318, 1350, 1389, 1414, 1428, 1452, 1482, 1487, 1557, 1620, 1693, 1711, 3030, 3070, 3143, 3155, 3174, 3217, 3242, 3257, 3268, 3294, 3612
Zero-point energy: 479.2 kJ/mol
Entropy at 298.15 K (vibrations below 60 cm^-1 counted as 60): 424.3 J/(mol K)
Rotational constants (GHz): 2.470, 0.593, 0.553

22
C=CCN/C=C\c1ccco1
H -2.702 -0.075 -0.043
H 1.607 3.412 0.159
H 1.468 -2.497 2.207
C -0.692 -2.373 2.766
O 0.212 -1.417 0.962
H 0.727 1.797 0.348
H 0.401 1.236 -3.115
C 1.263 2.490 -0.286
H -1.484 0.845 -1.851
N 0.360 0.005 -1.461
H 0.909 -0.446 -0.748
C 1.052 0.971 -2.279
C 0.452 -2.180 2.069
H 2.021 2.946 -2.183
H -2.762 -1.614 2.305
C -1.648 -0.295 -0.101
C -0.958 0.218 -1.142
C -1.720 -1.686 2.049
H -0.791 -2.935 3.677
H 1.926 0.489 -2.721
C -1.127 -1.117 0.959
C 1.487 2.226 -1.572

**C=CCN/C=C\c1ccncc1, C10H12N2**

Harmonic vibrations (cm^-1): 29, 49, 97, 116, 154, 199, 260, 302, 333, 388, 423, 502, 548, 570, 605, 664, 676, 729, 742, 769, 818, 858, 893, 909, 943, 960, 969, 984, 1002, 1010, 1020, 1050, 1090, 1106, 1124, 1190, 1225, 1245, 1250, 1279, 1318, 1345, 1360, 1390, 1435, 1440, 1454, 1487, 1501, 1538, 1590, 1643, 1690, 1700, 3038, 3075, 3146, 3156, 3168, 3170, 3170, 3191, 3196, 3198, 3244, 3572
Zero-point energy: 528.1 kJ/mol
Entropy at 298.15 K (vibrations below 60 cm^-1 counted as 60): 436.4 J/(mol K)
Rotational constants (GHz): 1.994, 0.462, 0.458

24
C=CCN/C=C\c1ccncc1
C -1.262 0.587 -2.999
H -3.033 0.433 -1.826
H 0.479 -0.203 -3.869
C 0.823 0.011 1.435
N 1.450 -2.443 2.709
H -1.735 0.775 -3.957
H -2.324 2.025 -1.832
H 0.463 -0.142 -2.023
C -0.447 1.541 -0.097
H 3.410 -1.823 2.647
C 0.196 -2.103 2.409
H -0.504 2.529 -0.537
C 0.554 1.280 0.769
C -0.044 0.051 -2.959
H -1.286 -0.281 -0.335
H -0.568 -2.819 2.687
C 2.137 -0.335 1.775
H -1.214 -0.696 1.638
H 1.260 2.079 0.941
N -1.456 0.698 -0.511
C 2.394 -1.549 2.393
C -2.079 0.962 -1.792
C -0.167 -0.914 1.788
H 2.952 0.337 1.546